Bond strengths, computed (gas phase, 298.15 K, from a machine-learned potential, ±1.8 kJ/mol)

N#CCSCN:

bond  radicals formed                    bond dissociation enthalpy (kJ/mol)
C-S   [CH2]C#N + NC[S]                   273
C-S   N#CC[S] + [CH2]N                   296
C-N   [CH2]SCC#N + amino radical, [NH2]  341
C-H   N#C[CH]SCN + hydrogen atom, [H]    349
C-H   N#CCS[CH]N + hydrogen atom, [H]    374
N-H   N#CCSC[NH] + hydrogen atom, [H]    425
C-C   [C]#N + [CH2]SCN                   465

N#CCSCO:

bond  radicals formed                      bond dissociation enthalpy (kJ/mol)
C-S   [CH2]C#N + OC[S]                     274
C-S   N#CC[S] + [CH2]O                     312
C-H   N#C[CH]SCO + hydrogen atom, [H]      365
C-O   [CH2]SCC#N + hydroxyl radical, [OH]  375
C-H   N#CCS[CH]O + hydrogen atom, [H]      386
O-H   N#CCSC[O] + hydrogen atom, [H]       446
C-C   [C]#N + [CH2]SCO                     468

N#CCSCS:

bond  radicals formed                      bond dissociation enthalpy (kJ/mol)
C-S   [CH2]C#N + [S]CS                     275
C-S   [CH2]SCC#N + sulfanyl radical, [SH]  289
C-S   N#CC[S] + [CH2]S                     294
C-H   N#C[CH]SCS + hydrogen atom, [H]      358
S-H   N#CCSC[S] + hydrogen atom, [H]       367
C-H   N#CCS[CH]S + hydrogen atom, [H]      385
C-C   [C]#N + [CH2]SCS                     469